# Bond strengths of CC(=O)C(O)CCO (computed, isolated molecules, 298.15 K, ±0.5 kcal/mol)

bond: radicals formed | bond dissociation enthalpy (kcal/mol)
O-H: CC(=O)C([O])CCO + hydrogen atom, [H] | 108.6
O-H: CC(=O)C(O)CC[O] + hydrogen atom, [H] | 105.4
C-H: CC(=O)C(O)[CH]CO + hydrogen atom, [H] | 100.4
C-H: [CH2]C(=O)C(O)CCO + hydrogen atom, [H] | 97.2
C-O: [CH2]CC(O)C(C)=O + hydroxyl radical, [OH] | 95.5
C-H: CC(=O)C(O)C[CH]O + hydrogen atom, [H] | 95.5
C-O: CC(=O)[CH]CCO + hydroxyl radical, [OH] | 89.4
C-C: [CH2]C(O)C(C)=O + [CH2]O | 88.8
C-C: methyl radical, [CH3] + O=[C]C(O)CCO | 87.9
C-C: acetyl radical, C[C]=O + O[CH]CCO | 80.6
C-H: CC(=O)[C](O)CCO + hydrogen atom, [H] | 80.1
C-C: CC(=O)[CH]O + [CH2]CO | 73.8